Computed bond dissociation enthalpies (gas phase, 298.15 K, from a machine-learned potential, ±0.4 kcal/mol):

**Fc1nsnc1Br**

bond: radicals formed, bond dissociation enthalpy (kcal/mol)
C-F: [F] + Brc1[c]nsn1, 125.8
C-Br: Fc1[c]nsn1 + [Br], 80.7

**Fc1nsnc1Cl**

C-F: [F] + Clc1[c]nsn1, 125.6
C-Cl: Fc1[c]nsn1 + [Cl], 95.4

**Fc1occc1Br**

C-F: [F] + Brc1[c]occ1, 130.7
C-Br: Fc1[c]cco1 + [Br], 86.6
C-H: Fc1o[c]cc1Br + [H], 121.1
C-H: Fc1oc[c]c1Br + [H], 121.2

**Fc1oncc1Cl**

C-F: [F] + Clc1[c]onc1, 129.1
C-Cl: Fc1[c]cno1 + [Cl], 100.2
C-H: Fc1on[c]c1Cl + [H], 117.9